## Computed reaction enthalpies from bond strengths (isolated molecules, 298.15 K, bond dissociation enthalpies in kcal/mol, machine-learned potential, ±0.5 kcal/mol)

CSCC=NCC#N + [H][H] → C#N + CN=CCSC: ΔH -5.3 kcal/mol
  broken: C-C in CSCC=NCC#N 105.6, H-H in [H][H] 104.1
  formed: C-H in C#N 126.3, C-H in CN=CCSC 88.7

CSCC=NCC(F)(F)F + OO → CSCC(O)=NCC(F)(F)F + O: ΔH -78.1 kcal/mol
  broken: C-H in CSCC=NCC(F)(F)F 99.1, O-O in OO 50.1
  formed: C-O in CSCC(O)=NCC(F)(F)F 108.7, H-O in O 118.6

CSCC=NCC1CC1 + F → FC1CC1 + CN=CCSC: ΔH 15.5 kcal/mol
  broken: C-C in CSCC=NCC1CC1 87.7, F-H in F 136.3
  formed: C-F in FC1CC1 119.8, C-H in CN=CCSC 88.7

CSCC=NCCN + S → CSCC=NCS + CN: ΔH 6.8 kcal/mol
  broken: C-C in CSCC=NCCN 71.5, S-H in S 90.9
  formed: C-S in CSCC=NCS 62.9, C-H in CN 92.7